**Enthalpies of isomers, computed (gas phase, 298.15 K)**

C5H5NO4 (±0.009 eV)

isomer: relative enthalpy (eV)
C=C(/C=C/C(=O)O)[N+](=O)[O-]: 0.000
C=C(/C=C\C(=O)O)[N+](=O)[O-]: 0.126

C5H8N2O2 (±0.008 eV)

C/N=C(\CC=O)C(N)=O: 0.000
C/N=C(/CC=O)C(N)=O: 0.167

C17H21N3O3 (±0.014 eV)

CCc1cc(C=O)c(CCCc2cc(C(=O)C/C=N/O)c[nH]2)[nH]1: 0.000
CCc1cc(C=O)c(CCCc2cc(C(=O)C/C=N\O)c[nH]2)[nH]1: 0.073

C5H9NO3 (±0.008 eV)

COC(=O)C/N=C/CO: 0.000
COC(=O)C/N=C\CO: 0.151

C9H14N2O (±0.02 eV)

CC(C)(C)N1C[C@@H](C#N)CC1=O: 0.000
CC(C)N1CC[C@@H](C#N)CC1=O: 0.042
CC(C)(C)[C@@H]1CC(=O)N(C#N)C1: 0.316
CC(C)[C@@H]1CCN(C#N)C(=O)C1: 0.402
CC(C)(C)[C@@H]1C(=O)N[C@H]1CC#N: 0.480
NCCNc1cccc(CO)c1: 0.665
NCc1cccc(NCCO)c1: 0.693
CN(C)CNc1cccc(O)c1: 0.878
CN(C)c1cccc(NCO)c1: 0.903
COCNc1cccc(CN)c1: 0.989
C#CN1CC[C@@H](N(C)C)CC1=O: 2.557
C#C[C@@H]1CCN(N(C)C)C(=O)C1: 2.877

C12H14O (±0.01 eV)

C=Cc1cccc(/C=C/COC)c1: 0.000
C=Cc1cccc(/C=C\COC)c1: 0.049

C5H7F3O2 (±0.009 eV)

OCC/C=C/OC(F)(F)F: 0.000
OCC/C=C\OC(F)(F)F: 0.004

C6H13N3 (±0.008 eV)

NC[C@@H]1C[C@H]2N[C@@]2(N)C1: 0.000
NC[C@@H]1C[C@@H]2N[C@]2(N)C1: 0.033